Torsional profiles, calculated (isolated molecules, the rest relaxed at each angle, atoms numbered as in the SMILES, hydrogens last, from a machine-learned potential, ±0.004 eV):

**O=C1OCC[C@@H]1O**

C5-C6-O7-H13 angle (degrees): torsional energy (eV)
0: 0.242
30: 0.235
60: 0.200
90: 0.189
120: 0.177
150: 0.117
180: 0.041
210: 0.000
240: 0.024
270: 0.089
300: 0.136
330: 0.192

**CC(C)C(=O)O**

C1-C2-C4-O5 angle (degrees): torsional energy (eV)
0: 0.006
30: 0.003
60: 0.015
90: 0.004
120: 0.004
150: 0.032
180: 0.051
210: 0.032
240: 0.004
270: 0.004
300: 0.015
330: 0.003